# Tautomers (computed, gas phase, 298.15 K, from a machine-learned potential, ±0.02 eV)

tautomer A: tautomer B; ΔH (A to B) (eV); ΔG (A to B) (eV)
- Nc1ccc([N+](=O)[O-])cc1[N+](=O)[O-]: N=C1C=CC([N+](=O)[O-])=CC1=[N+]([O-])O; 1.312; 1.325
- Nc1ccc([N+](=O)[O-])cc1[N+](=O)[O-]: N=C1C=CC([N+](=O)[O-])=CC1[N+](=O)[O-]; 1.533; 1.515
- NC(=O)c1cc(Br)ccn1: N=C(O)c1cc(Br)ccn1; 0.587; 0.601
- C=CC1CC(Cl)CCC1=O: C=CC1=C(O)CCC(Cl)C1; 0.192; 0.190
- C=CC1CC(Cl)CCC1=O: C=CC1CC(Cl)CC=C1O; 0.408; 0.417
- C=CC1CC(Cl)CCC1=O: CC=C1CC(Cl)CCC1=O; -0.140; -0.162
- C=CC1CC(Cl)CCC1=O: CC=C1CC(Cl)CC=C1O; 0.151; 0.134